A relaxed molecule: calculated positions (pm); atoms in no particular order

24
C11H11ClO
O 254.8 239.3 -80.5
H -142.2 -455.1 -37.7
C -36.2 16.0 -49.7
C 118.0 189.3 101.8
C -179.0 -35.7 150.3
H -234.0 23.2 222.9
H 178.9 257.7 159.1
H 312.5 118.8 -239.2
H -98.2 -48.1 -110.9
H 204.2 253.9 -281.2
H -52.8 -237.6 11.6
C 148.6 169.4 -33.1
C -219.2 -162.9 131.3
C 286.8 222.5 -217.2
H 373.0 285.7 -235.7
C 70.5 83.1 -109.3
C -66.9 32.9 85.2
C 11.4 122.8 159.0
Cl -352.8 -440.9 69.6
H -306.9 -197.1 184.8
C -198.0 -383.2 20.0
H 90.3 68.0 -214.3
C -151.4 -261.3 49.6
H -11.6 139.3 263.5

SMILES: COc1ccc(/C=C\C=C/Cl)cc1